## Molecules in contact (computed, gas phase, best geometry found, against the relaxed molecules far apart, ±0.004 eV)

pair: binding energy (eV), closest contact
- CC#C/C=C/N with C1CCOC1: 0.276, H···O 2.00 Å
- CC(C)=O with CBr: 0.194, O···H 2.29 Å
- S=CCl with CBr: 0.130, C···H 2.97 Å
- COCN(C)C with COC: 0.153, H···H 2.68 Å